Computed heats of reaction (isolated molecules, 298.15 K, from a machine-learned potential, ±0.6 kcal/mol)

reaction	ΔH (kcal/mol)	ΔG (kcal/mol)	log10 K
O=C(C=CO)CCl + water (O) → OC=CC(O)(O)CCl	0.9	12.7	-9.3
O=C(C=CO)CCl + hydrogen ([H][H]) → OC=CC(O)CCl	-8.4	0.3	-0.2
O=C(C=CO)CCl + hydrogen cyanide (C#N) → N#CC(O)(C=CO)CCl	-2.2	9.0	-6.6
O=C(C=CO)CCl + water (O) → O=C(CCl)CC(O)O	-6.0	4.8	-3.5
O=C(C=CO)CCl + hydrogen chloride (Cl) → O=C(CCl)CC(O)Cl	-5.4	5.0	-3.6
O=C(C=CO)CCl + methane (C) → CC=CO + O=CCCl	20.8	16.8	-12.3
O=C(C=CO)CCl + bromine (BrBr) → O=C(CCl)C(Br)C(O)Br	-14.8	-3.6	2.6
O=C(C=CO)CCl + methane (C) → vinyl alcohol (C=CO) + CC(=O)CCl	14.3	11.2	-8.2
O=C(C=CO)C[SiH3] + hydrogen cyanide (C#N) → N#CC(O)(C=CO)C[SiH3]	3.4	14.2	-10.4
O=C(C=CO)C[SiH3] + hydrogen chloride (Cl) → O=C(C[SiH3])C(Cl)CO	2.1	12.3	-9.0
O=C(C=CO)C[SiH3] + hydrogen chloride (Cl) → O=C(C[SiH3])CC(O)Cl	-6.2	4.7	-3.4
O=C(C=CO)C[SiH3] + bromine (BrBr) → O=C(C[SiH3])C(Br)C(O)Br	-15.3	-4.1	3.0
O=C(C=CO)C[SiH3] + methanol (CO) → COC(O)(C=CO)C[SiH3]	1.4	14.3	-10.5
O=C(C=CO)C[SiH3] + water (O) → OC=CC(O)(O)C[SiH3]	5.1	16.8	-12.3
O=C(C=CO)C[SiH3] + methylamine (CN) → CN=C(C=CO)C[SiH3] + water (O)	8.7	9.6	-7.1
O=C(C=CO)C[SiH3] + chlorine (ClCl) → O=C(C=CO)C([SiH3])Cl + hydrogen chloride (Cl)	-24.5	-23.8	17.4
O=C(O)CC(=O)C=CO + hydrogen ([H][H]) → O=C(O)CC(O)C=CO	-9.8	-1.5	1.1
O=C(O)CC(=O)C=CO + water (O) → O=C(O)CC(=O)CC(O)O	-6.4	4.0	-2.9
O=C(O)CC(=O)C=CO + chlorine (ClCl) → O=C(O)C(Cl)C(=O)C=CO + hydrogen chloride (Cl)	-22.2	-22.2	16.3
O=C(O)CC(=O)C=CO + methylamine (CN) → CN=C(C=CO)CC(=O)O + water (O)	-1.4	-0.6	0.4
O=C(O)CC(=O)C=CO + hydrogen ([H][H]) → O=C(O)CC(=O)CCO	-16.4	-8.9	6.5
O=C(O)CC(=O)C=CO + hydrogen chloride (Cl) → O=C(O)CC(=O)C(Cl)CO	1.5	10.9	-8.0
O=C(O)CC(=O)C=CO + methanol (CO) → COC(O)(C=CO)CC(=O)O	1.7	13.6	-10.0
O=C(O)CC(=O)C=CO → CC(=O)C=CO + carbon dioxide (O=C=O)	-9.8	-21.3	15.6
C#CCC(=O)C=[N+]=[N-] + hydrogen ([H][H]) → C=CCC(=O)C=[N+]=[N-]	-41.6	-32.7	23.9
C#CCC(=O)C=[N+]=[N-] + hydrogen ([H][H]) → C#CCC(O)C=[N+]=[N-]	-8.3	0.0	-0.0
C#CCC(=O)C=[N+]=[N-] + methane (C) → (2-oxopropyl)acetylene (C#CCC(C)=O) + diazomethane (C=[N+]=[N-])	9.4	7.3	-5.4
C#CCC(=O)C=[N+]=[N-] + chlorine (ClCl) → C#CC(Cl)C(=O)C=[N+]=[N-] + hydrogen chloride (Cl)	-25.1	-24.9	18.3
C#CCC(=O)C=[N+]=[N-] + water (O) → C#CCC(O)(O)C=[N+]=[N-]	1.3	12.7	-9.3
C#CCC(=O)C=[N+]=[N-] + methanol (CO) → C#CCC(O)(C=[N+]=[N-])OC	-2.8	9.8	-7.2
C#CCC(=O)C=[N+]=[N-] + hydrogen cyanide (C#N) → C#CCC(O)(C#N)C=[N+]=[N-]	-1.1	9.9	-7.2
C#CCC(=O)C=[N+]=[N-] + methylamine (CN) → C#CCC(C=[N+]=[N-])=NC + water (O)	-0.1	1.2	-0.9
C#CCCC(=O)C=[N+]=[N-] + methane (C) → propyne (C#CC) + CCC(=O)C=[N+]=[N-]	1.3	-0.2	0.2
C#CCCC(=O)C=[N+]=[N-] + methylamine (CN) → C#CCCC(C=[N+]=[N-])=NC + water (O)	2.5	4.0	-2.9
C#CCCC(=O)C=[N+]=[N-] + chlorine (ClCl) → C#CCC(Cl)C(=O)C=[N+]=[N-] + hydrogen chloride (Cl)	-27.7	-26.9	19.7
C#CCCC(=O)C=[N+]=[N-] + hydroxylamine (NO) → C#CCCC(C=[N+]=[N-])=NO + water (O)	-7.4	-5.6	4.1
C#CCCC(=O)C=[N+]=[N-] + chlorine (ClCl) → C#CC(Cl)CC(=O)C=[N+]=[N-] + hydrogen chloride (Cl)	-25.3	-24.4	17.9
C#CCCC(=O)C=[N+]=[N-] + methane (C) → C#CCCC + [N-]=[N+]=CC=O	9.5	7.6	-5.5
C#CCCC(=O)C=[N+]=[N-] + hydrogen cyanide (C#N) → C#CCCC(O)(C#N)C=[N+]=[N-]	0.2	11.1	-8.1
C#CCCC(=O)C=[N+]=[N-] + hydrogen ([H][H]) → C=CCCC(=O)C=[N+]=[N-]	-39.6	-30.5	22.4
C=CCC(=O)C=[N+]=[N-] + methanol (CO) → C=CCC(O)(C=[N+]=[N-])OC	-2.4	10.2	-7.5
C=CCC(=O)C=[N+]=[N-] + hydroxylamine (NO) → C=CCC(C=[N+]=[N-])=NO + water (O)	-6.4	-5.0	3.7
C=CCC(=O)C=[N+]=[N-] + hydrogen chloride (Cl) → [N-]=[N+]=CC(=O)CCCCl	-14.3	-4.2	3.1
C=CCC(=O)C=[N+]=[N-] + hydrogen chloride (Cl) → CC(Cl)CC(=O)C=[N+]=[N-]	-17.7	-7.0	5.1
C=CCC(=O)C=[N+]=[N-] + water (O) → C=CCC(=O)CO + nitrogen (N#N)	-50.9	-50.5	37.0
C=CCC(=O)C=[N+]=[N-] + hydrogen ([H][H]) → C=CCC(O)C=[N+]=[N-]	-6.7	2.0	-1.5
C=CCC(=O)C=[N+]=[N-] + hydrogen cyanide (C#N) → C=CCC(O)(C#N)C=[N+]=[N-]	-1.1	9.6	-7.0
C=CCC(=O)C=[N+]=[N-] + methane (C) → C=CCC(C)=O + diazomethane (C=[N+]=[N-])	10.4	8.1	-5.9
C=CCCC(=O)C=[N+]=[N-] + hydroxylamine (NO) → C=CCCC(C=[N+]=[N-])=NO + water (O)	-8.8	-7.3	5.3
C=CCCC(=O)C=[N+]=[N-] + hydrogen chloride (Cl) → CC(Cl)CCC(=O)C=[N+]=[N-]	-16.8	-5.9	4.3
C=CCCC(=O)C=[N+]=[N-] + chlorine (ClCl) → C=CC(Cl)CC(=O)C=[N+]=[N-] + hydrogen chloride (Cl)	-29.6	-29.0	21.3
C=CCCC(=O)C=[N+]=[N-] + water (O) → C=CCCC(=O)CO + nitrogen (N#N)	-51.4	-50.9	37.3
C=CCCC(=O)C=[N+]=[N-] + chlorine (ClCl) → C=CCC(Cl)C(=O)C=[N+]=[N-] + hydrogen chloride (Cl)	-28.9	-28.6	20.9
C=CCCC(=O)C=[N+]=[N-] + methane (C) → C=CCCC=O + CC=[N+]=[N-]	17.3	14.1	-10.3
C=CCCC(=O)C=[N+]=[N-] + methanol (CO) → C=CCCC(O)(C=[N+]=[N-])OC	-1.9	11.2	-8.2
C=CCCC(=O)C=[N+]=[N-] + hydrogen chloride (Cl) → [N-]=[N+]=CC(=O)CCCCCl	-14.4	-4.0	2.9
CC#CCC(=O)C=[N+]=[N-] + methane (C) → CC#CC + CC(=O)C=[N+]=[N-]	2.7	1.5	-1.1
CC#CCC(=O)C=[N+]=[N-] + chlorine (ClCl) → [N-]=[N+]=CC(=O)CC#CCCl + hydrogen chloride (Cl)	-22.1	-20.7	15.2
CC#CCC(=O)C=[N+]=[N-] + hydrogen ([H][H]) → CC#CCC(O)C=[N+]=[N-]	-6.1	2.6	-1.9
CC#CCC(=O)C=[N+]=[N-] + methylamine (CN) → CC#CCC(C=[N+]=[N-])=NC + water (O)	2.1	3.7	-2.7
CC#CCC(=O)C=[N+]=[N-] + hydrogen ([H][H]) → CC=CCC(=O)C=[N+]=[N-]	-37.0	-27.4	20.1
CC#CCC(=O)C=[N+]=[N-] + methanol (CO) → CC#CCC(O)(C=[N+]=[N-])OC	-0.7	12.2	-9.0
CC#CCC(=O)C=[N+]=[N-] + water (O) → CC#CCC(=O)CO + nitrogen (N#N)	-49.7	-48.9	35.9
CC#CCC(=O)C=[N+]=[N-] + chlorine (ClCl) → CC#CC(Cl)C(=O)C=[N+]=[N-] + hydrogen chloride (Cl)	-24.1	-23.7	17.3